Computed acidities (isolated molecules, 298.15 K, ±0.03 eV)

**O=[N+]([O-])c1cc(B(O)O)cc(C(F)(F)F)c1C(F)(F)F**

| ion formed | atom | deprotonation enthalpy (eV) |
| --- | --- | --- |
| O=[N+]([O-])c1cc(B([O-])O)cc(C(F)(F)F)c1C(F)(F)F | O | 14.367 |

**O=[N+]([O-])c1cc(CCO)cc(CCc2ccccn2)c1**

| ion formed | atom | deprotonation enthalpy (eV) |
| --- | --- | --- |
| O=[N+]([O-])c1cc(CC[O-])cc(CCc2ccccn2)c1 | O | 15.390 |

**O=[N+]([O-])c1cc(COc2nc[nH]n2)cnn1**

| ion formed | atom | deprotonation enthalpy (eV) |
| --- | --- | --- |
| O=[N+]([O-])c1cc(COc2nc[n-]n2)cnn1 | N | 14.282 |

**O=[N+]([O-])c1cc(Cl)c[nH]1**

| ion formed | atom | deprotonation enthalpy (eV) |
| --- | --- | --- |
| O=[N+]([O-])c1cc(Cl)c[n-]1 | N | 14.222 |

**O=[N+]([O-])c1cc(F)cc(C(O)c2ncc[nH]2)n1**

| ion formed | atom | deprotonation enthalpy (eV) |
| --- | --- | --- |
| O=[N+]([O-])c1cc(F)cc(C(O)c2ncc[n-]2)n1 | N | 14.576 |
| O=[N+]([O-])c1cc(F)cc(C([O-])c2ncc[nH]2)n1 | O | 15.137 |

**O=[N+]([O-])c1cc(O)cs1**

| ion formed | atom | deprotonation enthalpy (eV) |
| --- | --- | --- |
| O=[N+]([O-])c1cc([O-])cs1 | O | 14.455 |

**O=[N+]([O-])c1ccc(CCO)cn1**

| ion formed | atom | deprotonation enthalpy (eV) |
| --- | --- | --- |
| O=[N+]([O-])c1ccc(CC[O-])cn1 | O | 15.469 |

**O=[N+]([O-])c1ccc(S(=O)(=O)c2cn[nH]n2)cc1**

| ion formed | atom | deprotonation enthalpy (eV) |
| --- | --- | --- |
| O=[N+]([O-])c1ccc(S(=O)(=O)c2cn[n-]n2)cc1 | N | 13.794 |

**O=[N+]([O-])c1ccc(S)cc1C(F)(F)F**

| ion formed | atom | deprotonation enthalpy (eV) |
| --- | --- | --- |
| O=[N+]([O-])c1ccc([S-])cc1C(F)(F)F | S | 13.757 |